# Computed tautomeric equilibria (gas phase, 298.15 K, ±1.9 kJ/mol)

tautomer A: tautomer B | ΔH (A to B) (kJ/mol) | ΔG (A to B) (kJ/mol) | B at equilibrium (%)
N#CCOC(O)C=O: N#CCOC(=O)CO | -65 | -67 | >99
N#CCOC(O)=CO: N#CCOC(=O)CO | -106 | -106 | >99
N#CCOC(O)=COS(=O)(=O)O: N#CCOC(=O)COS(=O)(=O)O | -111 | -110 | >99
N#CCOC(=O)C=[N+]([O-])O: N#CCOC(=O)C[N+](=O)[O-] | -22 | -27 | >99
N#CCOC(O)=C[N+](=O)[O-]: N#CCOC(=O)C[N+](=O)[O-] | -44 | -50 | >99
N#CCOC(O)=C=[N+]([O-])O: N#CCOC(=O)C[N+](=O)[O-] | -244 | -243 | >99
N#Cc1ccc(C=C(O)OCC(F)F)cc1: N#Cc1ccc(CC(=O)OCC(F)F)cc1 | -88 | -87 | >99
N=C(O)CC(=O)OC=C(O)O: NC(=O)CC(=O)OCC(=O)O | -162 | -163 | >99
NC(=O)CC(=O)OC=C(O)O: NC(=O)CC(=O)OCC(=O)O | -109 | -110 | >99
N=C(O)C=C(O)OC=C(O)O: NC(=O)CC(=O)OCC(=O)O | -230 | -231 | >99
NC(=O)C=C(O)OCC1CC1: NC(=O)CC(=O)OCC1CC1 | -42 | -42 | >99
N=C(O)C=C(O)OCC1CC1: NC(=O)CC(=O)OCC1CC1 | -106 | -111 | >99
NC(O)=CC(=O)OCC1CC1: NC(=O)CC(=O)OCC1CC1 | -31 | -34 | >99
N=C(O)CC(=O)OCC1CC1: NC(=O)CC(=O)OCC1CC1 | -55 | -54 | >99
NC(O)=CC(=O)OC=CO: NC(=O)CC(=O)OCC=O | -77 | -73 | >99
NC(=O)C=C(O)OCC=O: NC(=O)CC(=O)OCC=O | -45 | -42 | >99
NC(O)=CC(=O)OCC=O: NC(=O)CC(=O)OCC=O | -48 | -48 | >99
NC(=O)CC(=O)OC=CO: NC(=O)CC(=O)OCC=O | -33 | -32 | >99
NC(O)=CC(=O)OCCCl: NC(=O)CC(=O)OCCCl | -26 | -30 | >99
NC(=O)C=C(O)OCCCl: NC(=O)CC(=O)OCCCl | -40 | -43 | >99
N=C(O)C=C(O)OCCCl: NC(=O)CC(=O)OCCCl | -102 | -107 | >99
N=C(O)CC(=O)OCCCl: NC(=O)CC(=O)OCCCl | -53 | -55 | >99
N=C(O)CC(=O)OCCl: NC(=O)CC(=O)OCCl | -54 | -54 | >99
N=C(O)C=C(O)OCCl: NC(=O)CC(=O)OCCl | -96 | -100 | >99
NC(=O)C=C(O)OCCl: NC(=O)CC(=O)OCCl | -39 | -41 | >99
NC(O)=CC(=O)OCCl: NC(=O)CC(=O)OCCl | -32 | -34 | >99
N=C(O)C=C(O)OCO: NC(=O)CC(=O)OCO | -102 | -106 | >99
NC(O)=CC(=O)OCO: NC(=O)CC(=O)OCO | -25 | -28 | >99
N=C(O)CC(=O)OCO: NC(=O)CC(=O)OCO | -53 | -53 | >99
NC(=O)C=C(O)OCO: NC(=O)CC(=O)OCO | -39 | -38 | >99
N=C(O)C=C(O)OCS: NC(=O)CC(=O)OCS | -125 | -128 | >99
N=C(O)CC(=O)OCS: NC(=O)CC(=O)OCS | -54 | -54 | >99
NC(O)=CC(=O)OCS: NC(=O)CC(=O)OCS | -36 | -37 | >99
N=C(O)CC(=O)OC[SiH3]: NC(=O)CC(=O)OC[SiH3] | -56 | -56 | >99
NC(=O)C=C(O)OC[SiH3]: NC(=O)CC(=O)OC[SiH3] | -42 | -44 | >99
N=C(O)C=C(O)OC[SiH3]: NC(=O)CC(=O)OC[SiH3] | -102 | -105 | >99
NC(O)=CC(=O)OC[SiH3]: NC(=O)CC(=O)OC[SiH3] | -29 | -33 | >99